**Vibrations (calculated, isolated molecules, harmonic)**

COC[P@@](C)Cc1nc2c(s1)[C@H](N(C)[C@@H]1CCCCNC1)S2, C15H26N3OPS2

Harmonic vibrations (cm^-1): 15, 22, 36, 38, 48, 56, 69, 76, 110, 123, 144, 168, 170, 184, 189, 197, 202, 220, 224, 257, 260, 269, 290, 309, 323, 328, 350, 358, 380, 426, 444, 448, 473, 482, 531, 534, 575, 587, 621, 650, 670, 695, 715, 722, 724, 801, 807, 818, 826, 854, 859, 902, 914, 920, 928, 936, 938, 962, 973, 1030, 1042, 1051, 1080, 1094, 1100, 1127, 1144, 1147, 1159, 1182, 1183, 1201, 1206, 1218, 1223, 1231, 1260, 1268, 1275, 1298, 1302, 1311, 1311, 1322, 1324, 1338, 1353, 1375, 1390, 1392, 1404, 1416, 1424, 1436, 1447, 1454, 1467, 1469, 1475, 1475, 1477, 1479, 1486, 1489, 1496, 1498, 1500, 1510, 1513, 1514, 1516, 1554, 2958, 2959, 2984, 3002, 3006, 3008, 3027, 3030, 3034, 3041, 3042, 3052, 3068, 3075, 3079, 3082, 3088, 3097, 3106, 3114, 3117, 3125, 3128, 3140, 3140, 3564
Zero-point energy: 11.013 eV
Entropy at 298.15 K (vibrations below 60 cm^-1 counted as 60): 696.8 J/(mol K)
Rotational constants (GHz): 0.543, 0.084, 0.082

COC[P@@](C)Cc1nc2c(s1)[C@H](N(C)[C@H]1CCCCNC1)S2, C15H26N3OPS2

Harmonic vibrations (cm^-1): 22, 27, 37, 51, 67, 84, 90, 103, 116, 120, 149, 152, 171, 179, 190, 191, 201, 209, 219, 241, 256, 273, 294, 308, 322, 342, 349, 359, 374, 411, 426, 461, 464, 500, 548, 556, 568, 592, 623, 645, 667, 702, 714, 725, 751, 799, 809, 820, 827, 848, 873, 883, 907, 912, 921, 938, 940, 984, 987, 1007, 1034, 1040, 1079, 1090, 1108, 1123, 1146, 1147, 1153, 1182, 1183, 1200, 1206, 1219, 1223, 1227, 1231, 1245, 1261, 1275, 1284, 1302, 1317, 1318, 1336, 1350, 1357, 1358, 1384, 1385, 1399, 1406, 1417, 1442, 1444, 1466, 1469, 1472, 1478, 1483, 1486, 1491, 1493, 1494, 1496, 1501, 1504, 1509, 1511, 1519, 1522, 1554, 2956, 2968, 2968, 2988, 2997, 3016, 3025, 3032, 3037, 3041, 3046, 3055, 3063, 3065, 3066, 3081, 3090, 3110, 3119, 3124, 3126, 3136, 3137, 3138, 3139, 3541
Zero-point energy: 11.015 eV
Entropy at 298.15 K (vibrations below 60 cm^-1 counted as 60): 686.1 J/(mol K)
Rotational constants (GHz): 0.326, 0.180, 0.154

Cc1cc(CO)nc(C(C)C)n1, C9H14N2O

Harmonic vibrations (cm^-1): 24, 48, 81, 110, 138, 161, 217, 225, 230, 257, 282, 308, 355, 437, 442, 494, 546, 560, 626, 646, 670, 820, 864, 881, 937, 951, 971, 980, 1007, 1036, 1040, 1064, 1102, 1130, 1138, 1186, 1202, 1220, 1267, 1313, 1332, 1358, 1381, 1399, 1407, 1417, 1434, 1465, 1478, 1484, 1495, 1497, 1499, 1508, 1512, 1523, 1608, 1643, 3013, 3037, 3038, 3042, 3053, 3079, 3115, 3117, 3120, 3126, 3128, 3146, 3194, 3689
Zero-point energy: 6.032 eV
Entropy at 298.15 K (vibrations below 60 cm^-1 counted as 60): 466.8 J/(mol K)
Rotational constants (GHz): 0.971, 0.864, 0.510

COc1ccc(Br)o1, C5H5BrO2

Harmonic vibrations (cm^-1): 79, 167, 175, 208, 269, 320, 364, 540, 597, 676, 680, 746, 823, 935, 981, 1030, 1102, 1157, 1189, 1215, 1248, 1298, 1399, 1476, 1502, 1516, 1586, 1658, 3033, 3105, 3176, 3273, 3285
Zero-point energy: 2.530 eV
Entropy at 298.15 K (vibrations below 60 cm^-1 counted as 60): 370.3 J/(mol K)
Rotational constants (GHz): 5.762, 0.613, 0.556

CNc1cnnc(B(O)OC(=O)Nc2ccccn2)n1, C10H11BN6O3

Harmonic vibrations (cm^-1): 15, 23, 41, 68, 81, 88, 96, 129, 133, 155, 187, 202, 222, 250, 273, 332, 345, 367, 415, 416, 440, 463, 527, 533, 558, 619, 629, 638, 644, 694, 707, 730, 756, 758, 794, 799, 815, 878, 905, 907, 940, 984, 1002, 1004, 1014, 1015, 1067, 1076, 1099, 1112, 1126, 1158, 1167, 1169, 1222, 1234, 1277, 1288, 1311, 1336, 1352, 1406, 1432, 1459, 1476, 1485, 1487, 1497, 1515, 1549, 1565, 1587, 1628, 1632, 1646, 1810, 3048, 3116, 3156, 3168, 3179, 3195, 3217, 3251, 3631, 3675, 3768
Zero-point energy: 6.271 eV
Entropy at 298.15 K (vibrations below 60 cm^-1 counted as 60): 574.7 J/(mol K)
Rotational constants (GHz): 0.591, 0.234, 0.185

C1CC[C@@]23NCC[C@@H]2OCCC[C@@H]3C1, C12H21NO

Harmonic vibrations (cm^-1): 89, 110, 127, 160, 210, 242, 272, 286, 300, 326, 363, 389, 416, 447, 494, 508, 559, 599, 646, 718, 767, 788, 817, 827, 846, 866, 875, 903, 913, 928, 951, 956, 979, 1006, 1027, 1044, 1057, 1063, 1095, 1101, 1111, 1113, 1137, 1146, 1159, 1182, 1199, 1219, 1234, 1252, 1272, 1280, 1291, 1302, 1313, 1318, 1323, 1330, 1361, 1369, 1376, 1378, 1386, 1391, 1397, 1398, 1402, 1429, 1465, 1482, 1486, 1490, 1491, 1493, 1504, 1511, 1516, 1526, 2984, 3001, 3009, 3014, 3021, 3027, 3030, 3040, 3043, 3051, 3066, 3069, 3073, 3076, 3077, 3079, 3090, 3091, 3105, 3131, 3526
Zero-point energy: 8.785 eV
Entropy at 298.15 K (vibrations below 60 cm^-1 counted as 60): 440.8 J/(mol K)
Rotational constants (GHz): 0.956, 0.728, 0.503